Calculated tautomeric equilibria (isolated molecules, 298.15 K, ±1.5 to 4 kJ/mol):

tautomer A	tautomer B	ΔH (A to B) (kJ/mol)	ΔG (A to B) (kJ/mol)
C=C(O)OCC(O)C(O)C1CO1	CC(=O)OCC(O)C(O)C1CO1	-112.2	-112.8
CC(=C(O)O)c1ccc(C#N)cc1	CC(C(=O)O)c1ccc(C#N)cc1	-89.5	-88.7
N#Cc1ccc(C2=CC=CCC2=O)cc1	N#Cc1ccc(C2C=CC=CC2=O)cc1	15.7	16.8
N#Cc1ccc(-c2ccccc2O)cc1	N#Cc1ccc(C2C=CC=CC2=O)cc1	92.4	90.4
C=C(O)Oc1ccc(C2CO2)cc1	CC(=O)Oc1ccc(C2CO2)cc1	-101.8	-104.1
C=C(O)OC1CCN(c2ccccc2)CC1	CC(=O)OC1CCN(c2ccccc2)CC1	-110.7	-113.7
COC(O)=CNCN(C)C	COC(=O)CNCN(C)C	-92.2	-91.9
Fc1cn[nH]c(=NC(C2CCC(OC(F)(F)F)S2)C(F)(F)F)c1	Fc1cnnc(NC(C2CCC(OC(F)(F)F)S2)C(F)(F)F)c1	-37.6	-36.0
C=C(O)O[SiH2]OCS	CC(=O)O[SiH2]OCS	-112.0	-111.8
OCC1=NCC(=S)C=C1	OCc1ccc(S)cn1	-95.1	-97.4
C=C(O)Nc1cccc2ccc(Cl)cc12	CC(=O)Nc1cccc2ccc(Cl)cc12	-95.0	-98.4
CC(O)=Nc1cccc2ccc(Cl)cc12	CC(=O)Nc1cccc2ccc(Cl)cc12	-32.0	-34.9
N#CC1=C(O)OCC1c1ccc([N+](=O)[O-])cc1	N#CC1C(=O)OCC1c1ccc([N+](=O)[O-])cc1	-54.2	-53.4